Computed bonds broken and formed (gas phase, 298.15 K, bond dissociation enthalpies in kJ/mol, from a machine-learned potential, ±2 kJ/mol):

C#CC1CCCCC1Cl + hydrogen peroxide, OO → C#CC1C(O)CCCC1Cl + water, O; broken C-H in C#CC1CCCCC1Cl 420, O-O in hydrogen peroxide, OO 210; formed C-O in C#CC1C(O)CCCC1Cl 407, H-O in water, O 496; ΔH 630 - 903 = -273 kJ/mol